A distorted molecule: calculated positions (Å) and forces (kJ/mol/Å, ±0.9); atoms in the order of the SMILES, hydrogens last

C#C/C=C/C(=O)C[C@@H]1CO1

Energy above the relaxed shape: 162.9 kJ/mol

{"atoms": ["C", "C", "C", "C", "C", "O", "C", "C", "C", "O", "H", "H", "H", "H", "H", "H", "H", "H"],
 "positions": [[4.098, -0.26, -0.905], [3.042, -0.2, -0.815], [1.486, -0.085, -0.664], [0.626, -0.863, -1.343], [-0.839, -0.795, -1.196], [-1.539, -1.643, -1.722], [-1.48, 0.311, -0.376], [-1.517, -0.031, 1.089], [-1.594, 1.017, 2.104], [-0.363, 0.328, 1.857], [5.154, -0.327, -0.997], [1.122, 0.64, 0.052], [0.982, -1.624, -2.026], [-0.962, 1.262, -0.507], [-2.501, 0.409, -0.744], [-1.918, -1.008, 1.333], [-1.605, 2.053, 1.786], [-2.049, 0.807, 3.061]],
 "forces": [[2134.1, -123.9, -183.3], [-2472.2, 143.9, 212.5], [280.4, -33.4, -38.5], [55.4, 6.1, 4.8], [-12.7, -1.9, -0.9], [7.4, 6.4, 3.9], [0.9, 2.0, -1.7], [1.0, 3.1, 2.3], [1.3, 1.0, -4.5], [-0.9, -0.3, -0.2], [-8.9, 1.5, 1.0], [19.8, 0.1, -0.6], [-3.3, 1.7, 1.2], [-1.1, -2.1, 0.2], [0.3, -0.4, 0.7], [-0.3, -1.1, 0.5], [-0.2, -2.0, 0.5], [-0.9, -0.8, 1.9]]}